Computed bonds broken and formed (isolated molecules, 298.15 K, bond dissociation enthalpies in kJ/mol, machine-learned potential, ±2 kJ/mol):

FC(F)(F)c1ccc(C2CC=CCC2)cc1 + ClCl -> Cl + FC(F)(F)c1ccc(C2CCC=CC2Cl)cc1
Broken: H-C in FC(F)(F)c1ccc(C2CC=CCC2)cc1 351, Cl-Cl in ClCl 242
Formed: H-Cl in Cl 431, C-Cl in FC(F)(F)c1ccc(C2CCC=CC2Cl)cc1 290
ΔH = 593 - 721 = -128 kJ/mol

FC1C=CCCC1 + O -> OC1CCC=CC1F + [H][H]
Broken: C-H in FC1C=CCCC1 418, O-H in O 496
Formed: C-O in OC1CCC=CC1F 406, H-H in [H][H] 435
ΔH = 914 - 841 = 73 kJ/mol

FC1CCC=CC1C1CO1 + [H][H] -> FC1CC=CCC1 + C1CO1
Broken: C-C in FC1CCC=CC1C1CO1 340, H-H in [H][H] 435
Formed: C-H in FC1CC=CCC1 357, C-H in C1CO1 435
ΔH = 775 - 792 = -17 kJ/mol